Computed electron affinities of radicals (isolated molecules, 298.15 K, ±0.02 eV)

radical: anion | electron affinity (eV)
- C[CH]C(=O)N(C)CSC: C[CH-]C(=O)N(C)CSC | 1.668